Proton affinities (calculated, isolated molecules, 298.15 K, machine-learned potential, ±0.5 kcal/mol)

**CP(C)C1CNCC1CC(N)=O**

ion formed: atom; proton affinity (kcal/mol)
C[PH+](C)C1CNCC1CC(N)=O: P; 241.2
CP(C)C1C[NH2+]CC1CC(N)=O: N; 241.0

**CP(C)C1CNCOC1NN**

C[PH+](C)C1CNCOC1NN: P; 237.1
CP(C)C1CNCOC1[NH2+]N: N; 225.1
CP(C)C1C[NH2+]COC1NN: N; 225.1
CP(C)C1CNC[OH+]C1NN: O; 209.0

**CP(C)C1COCC1[N+](=O)[O-]**

C[PH+](C)C1COCC1[N+](=O)[O-]: P; 220.6
CP(C)C1C[OH+]CC1[N+](=O)[O-]: O; 196.5